# Geometry (calculated, gas phase, Å, at the energy minimum)

## C#CCc1cccc(-c2ccc(N)cc2)c1, C15H13N

Rotational constants (GHz): 1.731, 0.219, 0.199

29
C15H13N
C 3.8687 -3.7353 2.7376
C 3.2021 -3.2837 1.8410
C 2.3976 -2.7356 0.7528
C 1.7939 -1.3742 1.0340
C 2.2431 -0.5615 2.0686
C 1.6806 0.6982 2.2540
C 0.6730 1.1514 1.4151
C 0.2079 0.3482 0.3688
C -0.8653 0.8198 -0.5301
C -0.9192 2.1503 -0.9524
C -1.9213 2.5988 -1.7996
C -2.9132 1.7261 -2.2499
N -3.8893 2.1605 -3.1497
C -2.8689 0.3947 -1.8330
C -1.8604 -0.0463 -0.9888
C 0.7815 -0.9118 0.1953
H 4.4529 -4.1401 3.5260
H 1.5973 -3.4391 0.5181
H 3.0216 -2.6707 -0.1416
H 3.0236 -0.9154 2.7272
H 2.0239 1.3235 3.0665
H 0.2231 2.1204 1.5838
H -0.1511 2.8415 -0.6321
H -1.9293 3.6304 -2.1276
H -4.7346 1.6146 -3.1356
H -4.0912 3.1448 -3.0950
H -3.6323 -0.2958 -2.1681
H -1.8612 -1.0772 -0.6607
H 0.4465 -1.5361 -0.6247

## C#CCc1cccc(C(C)(C)C)c1, C13H16

Rotational constants (GHz): 1.129, 0.583, 0.421

29
C13H16
C 1.2300 3.1298 2.5857
C 1.7967 2.7109 1.6080
C 2.4810 2.2032 0.4226
C 1.8001 1.0301 -0.2544
C 2.4511 0.4076 -1.3215
C 1.8486 -0.6571 -1.9688
C 0.5948 -1.1140 -1.5628
C -0.0715 -0.5109 -0.5003
C -1.4368 -0.9775 -0.0065
C -1.9864 -2.1342 -0.8370
C -2.4329 0.1848 -0.0818
C -1.3126 -1.4440 1.4485
C 0.5554 0.5661 0.1418
H 0.7388 3.5043 3.4488
H 2.5829 3.0187 -0.2965
H 3.4957 1.9133 0.7015
H 3.4255 0.7580 -1.6381
H 2.3524 -1.1412 -2.7941
H 0.1503 -1.9470 -2.0860
H -2.1148 -1.8517 -1.8821
H -2.9617 -2.4264 -0.4471
H -1.3344 -3.0068 -0.7921
H -2.1182 1.0231 0.5381
H -2.5328 0.5414 -1.1072
H -3.4142 -0.1424 0.2657
H -0.9540 -0.6433 2.0942
H -0.6156 -2.2788 1.5268
H -2.2847 -1.7713 1.8212
H 0.0672 1.0552 0.9737

## C#CCc1cccc(CC=C)c1, C12H12

Rotational constants (GHz): 1.264, 0.682, 0.496

24
C12H12
C 0.0260 3.9740 0.2011
C -0.5424 3.1765 -0.5010
C -1.2299 2.2118 -1.3549
C -0.9546 0.7605 -1.0186
C -1.2101 -0.2134 -1.9826
C -1.0059 -1.5561 -1.6933
C -0.5451 -1.9365 -0.4380
C -0.2849 -0.9769 0.5370
C 0.2508 -1.3801 1.8816
C 1.7510 -1.4924 1.9440
C 2.5926 -1.2421 0.9427
C -0.4906 0.3683 0.2325
H 0.5292 4.6799 0.8136
H -2.3052 2.3955 -1.2923
H -0.9472 2.3962 -2.3925
H -1.5679 0.0813 -2.9610
H -1.2029 -2.3057 -2.4471
H -0.3797 -2.9825 -0.2147
H -0.0745 -0.6600 2.6369
H -0.1818 -2.3401 2.1753
H 2.1516 -1.8033 2.9027
H 2.2404 -0.9299 -0.0309
H 3.6590 -1.3474 1.0799
H -0.2779 1.1226 0.9796